## Reaction thermochemistry, computed (isolated molecules, 298.15 K, from a machine-learned potential, ±0.03 eV)

reaction: type; ΔH (eV); ΔG (eV)
OCC1CCOC(Br)C1 → OCC1C=COCC1 + Br: loss of hydrogen bromide; 0.616; 0.140
OCC1CNC(NO)C1 + ClCl → OCC1(Cl)CNC(NO)C1 + Cl: chlorination of a saturated carbon; -1.364; -1.334